Calculated proton affinities (isolated molecules, 298.15 K, machine-learned potential, ±2 kJ/mol):

CSc1[nH]ccc1F

ion formed         atom  proton affinity (kJ/mol)
C[SH+]c1[nH]ccc1F  S     824

O=[N+]([O-])c1cc(F)c(OC(F)(F)F)cn1

ion formed                              atom  proton affinity (kJ/mol)
O=[N+]([O-])c1cc(F)c(OC(F)(F)F)c[nH+]1  N     837
O=[N+]([O-])c1cc(F)c([OH+]C(F)(F)F)cn1  O     614

C[Si](C)(C)CC(=N)OCCCl

ion formed                   atom  proton affinity (kJ/mol)
C[Si](C)(C)CC(=[NH2+])OCCCl  N     964
C[Si](C)(C)CC(=N)[OH+]CCCl   O     800

CC(C)CC(=O)c1cccc(S(C)(=O)=O)c1

ion formed                           atom  proton affinity (kJ/mol)
CC(C)CC(=[OH+])c1cccc(S(C)(=O)=O)c1  O     850
CC(C)CC(=O)c1cccc(S(C)(=O)=[OH+])c1  O     826

CC(C)c1ccncc1-c1ccccc1

ion formed                  atom  proton affinity (kJ/mol)
CC(C)c1cc[nH+]cc1-c1ccccc1  N     967

c1cc2conc2nn1

ion formed         atom  proton affinity (kJ/mol)
c1cc2conc2[nH+]n1  N     884
c1cc2conc2n[nH+]1  N     884
c1cc2co[nH+]c2nn1  N     836